Enthalpies of isomers of C7H12O4S, computed (isolated molecules, 298.15 K, machine-learned potential, ±0.01 eV)

isomer                             ΔH relative to the lowest isomer listed (eV)
CC[C@@H]1C[C@H](S(C)(=O)=O)OC1=O   0.076
CC[C@@H]1C[C@@H](S(C)(=O)=O)OC1=O  0.000